**Isomers, calculated (isolated molecules, 298.15 K)**

**C5H11BrO2S (±1.7 kJ/mol)**

isomer: enthalpy above the lowest of these (kJ/mol)
CS(=O)(=O)CCCCBr: 0.0
CCC[C@@H](Br)S(C)(=O)=O: 12.1
C[S@@](=O)[C@@H](Br)CCCO: 66.5

**C16H19ClN2O2S2 (±1.4 kJ/mol)**

C[C@@H](c1ncc(Cl)s1)[C@H]1C[C@@H](O[C@H](O)c2ccccc2)N[C@H]1S: 0.0
C[C@@H](c1ncc(Cl)s1)[C@@H]1C[C@H](O[C@H](O)c2ccccc2)N[C@H]1S: 0.0
C[C@@H](c1ncc(Cl)s1)[C@@H]1C[C@H](O[C@H](O)c2ccccc2)N[C@@H]1S: 1.5
C[C@@H](c1ncc(Cl)s1)[C@@H]1C[C@@H](O[C@H](O)c2ccccc2)N[C@@H]1S: 5.3

**C9H10O4 (±1 kJ/mol)**

CO/C=C/C(=O)OCc1ccco1: 0.0
CO/C=C\C(=O)OCc1ccco1: 22.4

**C15H16F3N3O (±4 kJ/mol)**

CC(C)(C)c1nccn1/C=N/c1cccc(OC(F)(F)F)c1: 0.0
C=C[C@@H](N)c1cc2c(CN)nc(OC)cc2cc1C(F)(F)F: 35.5
C#C[C@@H]1Cc2ncnnc2C[C@H]2C[C@@H](OC(F)(F)F)CC[C@@H]21: 177.9

**C12H17NO (±1 kJ/mol)**

C#C[C@@]1(C=O)C[C@@H]2CCCC[C@H]2CN1: 0.0
C#C[C@@]1(C=O)C[C@H]2CCCC[C@@H]2CN1: 1.8
C#C[C@@]1(C=O)C[C@H]2CCCC[C@H]2CN1: 11.1
C#C[C@@]1(C=O)C[C@@H]2CCCC[C@@H]2CN1: 32.0

**C18H25NO5 (±4 kJ/mol)**

CCO[C@@H]1C[C@@H](NO)[C@H]1OC(=O)[C@@]1(CO)Cc2ccccc2[C@H]1C: 0.0
COc1ccc(C)c(CO[C@@]23CCCC[C@H]2C[C@H]([N+](=O)[O-])OC3)c1: 96.4

**C7H8ClNO4 (±1 kJ/mol)**

COC(=O)[C@@H]1C(=O)NC(=O)[C@H]1CCl: 0.0
COC(=O)[C@@H]1C(=O)NC(=O)[C@@H]1CCl: 3.7

**C7H14N2O2 (±0.9 kJ/mol)**

CO/C(CC=O)=N/CN(C)C: 0.0
CO/C(CC=O)=N\CN(C)C: 21.7